Calculated heats of reaction (gas phase, 298.15 K, ±2 to 4 kJ/mol):

reaction: ΔH (kJ/mol)
COC(N)C(=O)NCO + ClCl = COC(N)C(=O)NC(O)Cl + Cl: -128.2
COC(N)C(=O)NCO + C = CC(=O)NCO + COCN: 20.8
COC(N)C(=O)NCO + C = COC(C)N + O=CNCO: 32.9
COC(N)C(=O)NCO + ClCl = COC(N)(Cl)C(=O)NCO + Cl: -141.0
COC(N)C(=O)NCO + O = COC(N)C(=O)O + NCO: 39.0
COC(N)C(=O)NCO = COC(N)C(=O)NC=O + [H][H]: 49.6
NC1C2C=CC=CC12 + Cl = NC1C2C=CC(Cl)CC12: -26.4
NC1C2C=CC=CC12 + ClCl = NC1C2C=CC=CC12Cl + Cl: -124.8
NC1C2C=CC=CC12 + O = NC1C2C=CC(O)CC12: -13.8
NC1C2C=CC=CC12 + [H][H] = NCC1C=CC=CC1: -116.9
NC1C2C=CC=CC12 + Br = NC1C2C=CC(Br)CC12: -40.9
NC1C2C=CC=CC12 + ClCl = NC1(Cl)C2C=CC=CC21 + Cl: -130.8
NC1C2C=CC=CC12 + [H][H] = NC1CC=CC=CC1: -112.6
NC1C2C=CC=CC12 + C=C = NC1C2C3C=CC(CC3)C12: -103.1
CC(C)CNCC(F)(F)F + ClCl = CC(CCl)CNCC(F)(F)F + Cl: -120.8
CC(C)CNCC(F)(F)F + ClCl = CC(C)CNC(Cl)C(F)(F)F + Cl: -128.9
CC(C)CNCC(F)(F)F + C = CCC + CCNCC(F)(F)F: 17.8
CC(C)CNCC(F)(F)F + C = CC(F)(F)F + CNCC(C)C: 8.3
CS(=O)CCC(N)=O + ClCl = CS(=O)CC(Cl)C(N)=O + Cl: -109.8
CS(=O)CCC(N)=O + ClCl = NC(=O)CCS(=O)CCl + Cl: -103.4
CS(=O)CCC(N)=O + C = CC(N)=O + CCS(C)=O: 18.1
CS(=O)CCC(N)=O + C = CCCS(C)=O + NC=O: 43.0
CS(=O)CCC(N)=O + O = CS(=O)CCC(=O)O + N: 11.1
CC#CN=CC=CC(C)C + Cl = CC#CN=CCC(Cl)C(C)C: -44.1
CC#CN=CC=CC(C)C + Br = CC#CN=CCC(Br)C(C)C: -51.5
CC#CN=CC=CC(C)C + O = CC#CN=CCC(O)C(C)C: -30.7
CC#CN=CC=CC(C)C + [H][H] = CC#CNCC=CC(C)C: -65.6
CC#CN=CC=CC(C)C + O = CC#CN=CC(O)CC(C)C: -27.7
CC#CN=CC=CC(C)C + Br = CC#CN=CC(Br)CC(C)C: -48.9
CC#CN=CC=CC(C)C + [H][H] = CC#CN=CCCC(C)C: -99.1
CC#CN=CC=CC(C)C + C = C#CN=CC=CC(C)C + CC: 26.8
CCC1CCC(F)CC1 + ClCl = FC1CCC(CCCl)CC1 + Cl: -122.4
CCC1CCC(F)CC1 + C = CC + CC1CCC(F)CC1: 8.8
CCC1CCC(F)CC1 + ClCl = CCC1CCC(F)(Cl)CC1 + Cl: -140.5
O=S(=O)(C=Cn1ncnn1)NC1CCCCC1 + Br = O=S(=O)(CC(Br)n1ncnn1)NC1CCCCC1: -67.5
O=S(=O)(C=Cn1ncnn1)NC1CCCCC1 + C=CC=C = O=S(=O)(NC1CCCCC1)C1CC=CCC1n1ncnn1: -179.5
O=S(=O)(C=Cn1ncnn1)NC1CCCCC1 + Cl = O=S(=O)(CC(Cl)n1ncnn1)NC1CCCCC1: -53.7
O=S(=O)(C=Cn1ncnn1)NC1CCCCC1 + [H][H] = O=S(=O)(CCn1ncnn1)NC1CCCCC1: -137.9
O=S(=O)(C=Cn1ncnn1)NC1CCCCC1 + O[N+](=O)[O-] = O=[N+]([O-])c1nnn(C=CS(=O)(=O)NC2CCCCC2)n1 + O: -68.9
O=S(=O)(C=Cn1ncnn1)NC1CCCCC1 + ClCl = O=S(=O)(C=Cn1ncnn1)NC1CCCC(Cl)C1 + Cl: -130.7
O=S(=O)(C=Cn1ncnn1)NC1CCCCC1 + BrBr = O=S(=O)(NC1CCCCC1)C(Br)C(Br)n1ncnn1: -83.0
O=S(=O)(C=Cn1ncnn1)NC1CCCCC1 + ClCl = O=S(=O)(C=Cn1ncnn1)NC1CCCCC1Cl + Cl: -134.4
CN(C)c1cccc2ccc(S)cc12 + O[N+](=O)[O-] = CN(C)c1cc([N+](=O)[O-])cc2ccc(S)cc12 + O: -132.1
CN(C)c1cccc2ccc(S)cc12 + ClCl = CN(C)c1cccc2c(Cl)cc(S)cc12 + Cl: -120.8
CN(C)c1cccc2ccc(S)cc12 + O[N+](=O)[O-] = CN(C)c1cccc2cc([N+](=O)[O-])c(S)cc12 + O: -116.0
CN(C)c1cccc2ccc(S)cc12 + ClCl = CN(CCl)c1cccc2ccc(S)cc12 + Cl: -139.7
CN(C)c1cccc2ccc(S)cc12 + ClCl = CN(C)c1cc(Cl)cc2ccc(S)cc12 + Cl: -124.4
Cc1c[nH]c2cc(C(C)C)ccc12 + C = CCC + Cc1ccc2c(C)c[nH]c2c1: 16.5
Cc1c[nH]c2cc(C(C)C)ccc12 + ClCl = CC(C)c1ccc2c(CCl)c[nH]c2c1 + Cl: -117.2
Cc1c[nH]c2cc(C(C)C)ccc12 + ClCl = Cc1c[nH]c2cc(C(C)(C)Cl)ccc12 + Cl: -131.8
Cc1c[nH]c2cc(C(C)C)ccc12 + C = CC + CCc1ccc2c(C)c[nH]c2c1: 16.1
Cc1c[nH]c2cc(C(C)C)ccc12 + O[N+](=O)[O-] = Cc1c[nH]c2cc(C(C)C)c([N+](=O)[O-])cc12 + O: -121.3
Cc1c[nH]c2cc(C(C)C)ccc12 + ClCl = Cc1c[nH]c2cc(C(C)C)cc(Cl)c12 + Cl: -124.9
Cc1c[nH]c2cc(C(C)C)ccc12 + O[N+](=O)[O-] = Cc1c([N+](=O)[O-])[nH]c2cc(C(C)C)ccc12 + O: -131.6
Cc1c[nH]c2cc(C(C)C)ccc12 + ClCl = Cc1c[nH]c2c(Cl)c(C(C)C)ccc12 + Cl: -127.2
CN=C(CCCO)C(C)(C)C + ClCl = CN=C(CC(Cl)CO)C(C)(C)C + Cl: -128.6
CN=C(CCCO)C(C)(C)C + [H][H] = CNC(CCCO)C(C)(C)C: -76.0
CN=C(CCCO)C(C)(C)C + C = CC + CN=C(CCCO)C(C)C: 9.0
CN=C(CCCO)C(C)(C)C + ClCl = CN=C(CCC(O)Cl)C(C)(C)C + Cl: -146.0
CN=C(CCCO)C(C)(C)C = CN=C(CCC=O)C(C)(C)C + [H][H]: 69.5
CN=C(CCCO)C(C)(C)C + C = CCCCO + CN=CC(C)(C)C: 12.2
CN=C(CCCO)C(C)(C)C = C=CCC(=NC)C(C)(C)C + O: 35.4
C#CCC(O)CC(=O)CC = C#CCC(=O)CC(=O)CC + [H][H]: 81.8
C#CCC(O)CC(=O)CC = C#CC=CCC(=O)CC + O: 48.1
C#CCC(O)CC(=O)CC + NO = C#CCC(O)CC(CC)=NO + O: -36.1
C#CCC(O)CC(=O)CC + [H][H] = C=CCC(O)CC(=O)CC: -160.6
C#CCC(O)CC(=O)CC + C = C#CC + CCC(=O)CC(C)O: 15.8
C#CCC(O)CC(=O)CC + C = C#C + CCC(=O)CC(O)CC: 31.9
C#CCC(O)CC(=O)CC + ClCl = C#CCC(O)C(Cl)C(=O)CC + Cl: -108.6
C#CCC(O)CC(=O)CC = C#CCC=CC(=O)CC + O: 53.3